## Geometry (computed, isolated molecules, Å, at the energy minimum)

### O=C(/C=C/O)Cc1ccccc1, C10H10O2

Rotational constants (GHz): 1.545, 0.527, 0.467

22
O=C(/C=C/O)Cc1ccccc1
O -1.6478 -0.6815 2.4379
C -1.4708 -0.4878 1.2498
C -1.8953 0.7458 0.5667
C -2.5657 1.6848 1.2457
O -3.0178 2.8520 0.7542
C -0.7751 -1.5214 0.3797
C 0.5012 -0.9708 -0.2029
C 0.6364 -0.7417 -1.5700
C 1.8103 -0.2021 -2.0875
C 2.8634 0.1148 -1.2386
C 2.7379 -0.1122 0.1290
C 1.5645 -0.6489 0.6425
H -1.6529 0.8735 -0.4812
H -2.8016 1.5568 2.2921
H -2.7711 2.9229 -0.1726
H -0.5807 -2.3911 1.0040
H -1.4520 -1.8124 -0.4259
H -0.1801 -0.9926 -2.2355
H 1.9010 -0.0325 -3.1511
H 3.7758 0.5340 -1.6381
H 3.5543 0.1298 0.7947
H 1.4661 -0.8196 1.7070

### O=C(/C=C\O)Cc1ccccc1, C10H10O2

Rotational constants (GHz): 2.019, 0.494, 0.486

22
O=C(/C=C\O)Cc1ccccc1
O 0.4165 -2.6811 -0.5646
C -0.0422 -1.8330 0.2098
C -1.4673 -1.6556 0.3872
C -2.3409 -2.4331 -0.2969
O -1.9916 -3.3791 -1.1520
C 0.8906 -0.9246 0.9785
C 0.8295 0.4782 0.4241
C 0.3246 1.5328 1.1802
C 0.2611 2.8181 0.6499
C 0.7004 3.0586 -0.6460
C 1.2029 2.0087 -1.4096
C 1.2660 0.7273 -0.8782
H -1.8412 -0.8982 1.0574
H -3.4122 -2.3289 -0.1850
H -1.0026 -3.3728 -1.1664
H 1.8953 -1.3339 0.8915
H 0.5999 -0.9175 2.0295
H -0.0143 1.3501 2.1920
H -0.1284 3.6284 1.2499
H 0.6539 4.0560 -1.0591
H 1.5463 2.1891 -2.4184
H 1.6537 -0.0895 -1.4736

### CC(C)N1CCC[C@@H]2C[C@@H](P(C)C)N[C@@H]21, C12H25N2P

Rotational constants (GHz): 0.802, 0.357, 0.288

40
CC(C)N1CCC[C@@H]2C[C@@H](P(C)C)N[C@@H]21
C -2.9267 -1.5373 1.2066
C -2.2082 -0.6266 0.2112
C -3.1841 0.3355 -0.4495
N -1.0697 0.1132 0.7811
C -1.3934 0.8367 2.0048
C -0.3029 1.8406 2.3313
C 1.0113 1.1063 2.5531
C 1.3072 0.1515 1.4043
C 1.7537 0.8097 0.0901
C 1.2292 -0.1392 -1.0166
P 2.5720 -0.8095 -2.0865
C 1.5509 -1.6068 -3.3878
C 3.0226 0.7320 -2.9775
N 0.5255 -1.2476 -0.3374
C 0.1169 -0.7116 0.9584
H -3.4603 -0.9603 1.9629
H -3.6576 -2.1545 0.6846
H -2.2319 -2.2056 1.7154
H -1.7709 -1.2489 -0.5677
H -3.6855 0.9716 0.2808
H -2.6624 0.9743 -1.1601
H -3.9573 -0.2207 -0.9799
H -1.5191 0.1536 2.8624
H -2.3437 1.3484 1.8616
H -0.2182 2.5472 1.5042
H -0.5740 2.4072 3.2236
H 1.8392 1.8059 2.6851
H 0.9352 0.5297 3.4793
H 2.0879 -0.5480 1.7148
H 2.8401 0.9172 0.0661
H 1.3174 1.8012 -0.0239
H 0.5042 0.3874 -1.6424
H 2.1960 -1.9468 -4.1977
H 0.8063 -0.9173 -3.7893
H 1.0395 -2.4721 -2.9700
H 3.5284 1.4215 -2.3033
H 3.7118 0.4868 -3.7849
H 2.1444 1.2237 -3.3996
H 1.1850 -1.9992 -0.1599
H -0.0585 -1.5491 1.6525

### CC(C)N1CCC[C@@H]2C[C@H](P(C)C)N[C@H]21, C12H25N2P

Rotational constants (GHz): 0.835, 0.344, 0.269

40
CC(C)N1CCC[C@@H]2C[C@H](P(C)C)N[C@H]21
C -3.0214 0.7895 0.1336
C -2.0927 0.5751 1.3280
C -2.7047 1.1321 2.6043
N -0.7225 1.0942 1.1493
C -0.6738 2.5204 0.8133
C 0.7539 3.0551 0.7766
C 1.6180 2.2771 -0.2155
C 1.4962 0.8118 0.1417
C 2.1052 -0.2508 -0.7635
C 1.2524 -1.5128 -0.4395
P 0.6142 -2.3252 -1.9723
C 2.2176 -2.9328 -2.6403
C -0.0062 -3.8834 -1.2305
N 0.0905 -1.0701 0.3748
C 0.0374 0.3727 0.1548
H -3.2550 1.8445 -0.0109
H -3.9607 0.2636 0.3033
H -2.5866 0.3999 -0.7864
H -1.9708 -0.4998 1.4572
H -2.9301 2.1951 2.5175
H -3.6417 0.6191 2.8196
H -2.0269 0.9902 3.4444
H -1.2467 3.0697 1.5581
H -1.1398 2.7114 -0.1665
H 1.1881 2.9724 1.7752
H 0.7238 4.1147 0.5178
H 2.6533 2.6198 -0.1838
H 1.2525 2.4368 -1.2349
H 1.8613 0.6681 1.1650
H 1.9790 0.0384 -1.8113
H 3.1672 -0.4132 -0.5884
H 1.8291 -2.2440 0.1322
H 2.8046 -2.0987 -3.0226
H 2.0275 -3.6135 -3.4696
H 2.8000 -3.4598 -1.8813
H -0.8523 -3.6478 -0.5872
H -0.3465 -4.5571 -2.0160
H 0.7635 -4.3859 -0.6410
H 0.3134 -1.2026 1.3572
H -0.3704 0.5260 -0.8621

### O=CN(CCCO)CCc1ccccc1, C12H17NO2

Rotational constants (GHz): 1.543, 0.235, 0.222

32
O=CN(CCCO)CCc1ccccc1
O -1.7514 -2.7446 2.1783
C -0.7970 -2.1132 1.7493
N -0.7371 -1.5113 0.5449
C -1.8382 -1.6785 -0.3986
C -2.9195 -0.6055 -0.3170
C -3.6175 -0.5414 1.0339
O -4.2511 -1.7548 1.3704
C 0.4817 -0.8533 0.1140
C 0.3143 0.6404 -0.1681
C 1.6398 1.2629 -0.5081
C 2.5233 1.6393 0.5040
C 3.7708 2.1699 0.1977
C 4.1528 2.3296 -1.1304
C 3.2804 1.9582 -2.1465
C 2.0332 1.4271 -1.8349
H 0.1209 -1.9853 2.3386
H -1.4043 -1.6975 -1.3992
H -2.2852 -2.6530 -0.2062
H -2.5021 0.3765 -0.5482
H -3.6646 -0.8344 -1.0814
H -4.3902 0.2260 0.9974
H -2.9035 -0.2489 1.8108
H -3.5577 -2.3329 1.7166
H 0.8632 -1.3489 -0.7828
H 1.2279 -0.9868 0.8977
H -0.1193 1.1187 0.7120
H -0.3810 0.7815 -0.9956
H 2.2275 1.5225 1.5393
H 4.4411 2.4611 0.9939
H 5.1206 2.7457 -1.3710
H 3.5678 2.0853 -3.1806
H 1.3545 1.1456 -2.6302

### CS[C@@H]1CC[C@@H](Br)[C@@H](C(=O)O)C1, C8H13BrO2S

Rotational constants (GHz): 0.923, 0.404, 0.320

25
CS[C@@H]1CC[C@@H](Br)[C@@H](C(=O)O)C1
C 0.4909 0.1286 -3.5399
S 1.0709 0.5827 -1.8977
C 0.3769 -0.7938 -0.9277
C -1.1479 -0.7572 -0.8326
C -1.6415 0.4293 -0.0160
C -1.0087 0.4939 1.3624
Br -1.6798 -0.9783 2.4839
C 0.5143 0.4298 1.2764
C 1.1627 0.4664 2.6392
O 2.0002 -0.2973 3.0360
O 0.7064 1.5007 3.3763
C 1.0024 -0.7642 0.4657
H 0.9136 0.8511 -4.2334
H 0.8429 -0.8662 -3.8064
H -0.5934 0.1700 -3.6103
H 0.6895 -1.7096 -1.4324
H -1.4799 -1.6859 -0.3616
H -1.5941 -0.7298 -1.8267
H -2.7261 0.4064 0.0784
H -1.3717 1.3559 -0.5310
H -1.3230 1.3800 1.9036
H 0.8141 1.3586 0.7755
H 1.1605 1.4488 4.2263
H 0.7320 -1.6799 0.9936
H 2.0886 -0.7401 0.3985